Bond dissociation enthalpy by substituent, calculated (gas phase, 298.15 K, from a machine-learned potential, ±0.5 kcal/mol):

| substituent | molecule | product | bond dissociation enthalpy (kcal/mol) |
| --- | --- | --- | --- |
| aminomethyl | NCCSCC1CC1 | NCCS[CH]C1CC1 + [H] | 91.6 |
| isopropyl | CC(C)CSCC1CC1 | CC(C)CS[CH]C1CC1 + [H] | 91.8 |
| methyl | CCSCC1CC1 | CCS[CH]C1CC1 + [H] | 91.8 |
| cyclopropyl | C1CC1CSCC1CC1 | [CH](SCC1CC1)C1CC1 + [H] | 91.9 |
| hydroxymethyl | OCCSCC1CC1 | OCCS[CH]C1CC1 + [H] | 92.1 |
| amino | NCSCC1CC1 | NCS[CH]C1CC1 + [H] | 92.1 |
| dimethylamino | CN(C)CSCC1CC1 | CN(C)CS[CH]C1CC1 + [H] | 92.4 |
| acetoxy | CC(=O)OCSCC1CC1 | CC(=O)OCS[CH]C1CC1 + [H] | 92.5 |
| fluoro | FCSCC1CC1 | FCS[CH]C1CC1 + [H] | 93.6 |
| mercapto | SCSCC1CC1 | SCS[CH]C1CC1 + [H] | 94.1 |
| carboxy | O=C(O)CSCC1CC1 | O=C(O)CS[CH]C1CC1 + [H] | 94.1 |
| ethynyl | C#CCSCC1CC1 | C#CCS[CH]C1CC1 + [H] | 94.2 |